Calculated vibrations (gas phase, harmonic):

O=[N+]([O-])c1ccnc(Cl)c1, C5H3ClN2O2:

Frequencies (harmonic, cm-1): 44, 152, 180, 196, 332, 388, 433, 437, 528, 542, 688, 727, 754, 779, 870, 898, 915, 996, 1004, 1090, 1119, 1185, 1265, 1300, 1385, 1399, 1490, 1596, 1617, 1650, 3201, 3248, 3254
Zero-point energy: 2.211 eV
Entropy at 298.15 K (vibrations below 60 cm^-1 counted as 60): 376.3 J/(mol K)
Rotational constants (GHz): 2.434, 0.731, 0.562

OCc1cc(Br)ccn1, C6H6BrNO:

Frequencies (harmonic, cm-1): 39, 149, 164, 202, 267, 316, 428, 442, 448, 545, 650, 699, 732, 836, 856, 886, 985, 1010, 1041, 1112, 1119, 1128, 1216, 1268, 1278, 1307, 1335, 1410, 1480, 1504, 1518, 1605, 1628, 3012, 3040, 3186, 3203, 3225, 3694
Zero-point energy: 3.035 eV
Entropy at 298.15 K (vibrations below 60 cm^-1 counted as 60): 384.5 J/(mol K)
Rotational constants (GHz): 3.267, 0.518, 0.449

OCc1cc(F)ccn1, C6H6FNO:

Frequencies (harmonic, cm-1): 41, 177, 218, 242, 366, 435, 458, 459, 522, 590, 657, 734, 780, 842, 875, 947, 983, 1018, 1041, 1104, 1114, 1171, 1259, 1269, 1306, 1326, 1340, 1430, 1489, 1514, 1524, 1633, 1657, 3013, 3040, 3191, 3211, 3232, 3691
Zero-point energy: 3.093 eV
Entropy at 298.15 K (vibrations below 60 cm^-1 counted as 60): 361.5 J/(mol K)
Rotational constants (GHz): 3.884, 1.085, 0.853

OCc1cc(O)ccn1, C6H7NO2:

Frequencies (harmonic, cm-1): 42, 176, 219, 234, 368, 395, 437, 457, 471, 533, 597, 661, 736, 786, 847, 849, 952, 985, 1014, 1041, 1112, 1118, 1183, 1202, 1268, 1286, 1309, 1349, 1367, 1449, 1494, 1515, 1532, 1646, 1656, 3011, 3038, 3170, 3188, 3224, 3676, 3835
Zero-point energy: 3.436 eV
Entropy at 298.15 K (vibrations below 60 cm^-1 counted as 60): 365.3 J/(mol K)
Rotational constants (GHz): 3.897, 1.107, 0.867

OCc1ccnc(C2CC2)c1, C9H11NO:

Frequencies (harmonic, cm-1): 37, 59, 147, 152, 187, 250, 301, 324, 331, 445, 462, 571, 598, 646, 761, 767, 798, 834, 844, 865, 888, 931, 958, 989, 997, 1008, 1056, 1078, 1089, 1095, 1129, 1132, 1176, 1212, 1214, 1226, 1265, 1282, 1328, 1360, 1396, 1417, 1459, 1469, 1503, 1505, 1520, 1612, 1653, 3026, 3089, 3149, 3152, 3169, 3170, 3180, 3213, 3242, 3254, 3836
Zero-point energy: 5.009 eV
Entropy at 298.15 K (vibrations below 60 cm^-1 counted as 60): 413.8 J/(mol K)
Rotational constants (GHz): 3.124, 0.585, 0.519

OCc1ccnc(F)c1, C6H6FNO:

Frequencies (harmonic, cm-1): 42, 164, 220, 233, 311, 363, 456, 468, 563, 570, 654, 749, 779, 854, 885, 953, 988, 998, 1010, 1094, 1127, 1173, 1214, 1277, 1317, 1325, 1380, 1413, 1452, 1504, 1521, 1622, 1659, 3032, 3095, 3190, 3208, 3221, 3839
Zero-point energy: 3.095 eV
Entropy at 298.15 K (vibrations below 60 cm^-1 counted as 60): 364.5 J/(mol K)
Rotational constants (GHz): 3.745, 1.066, 0.847